## Deprotonation enthalpies, calculated (isolated molecules, 298.15 K, ±0.5 kcal/mol)

### C#CC(C)(C)CF

ion formed: atom; deprotonation enthalpy (kcal/mol)
[C-]#CC(C)(C)CF: C; 373.5

### C#CC(C)(C)CN(C)C

[C-]#CC(C)(C)CN(C)C: C; 376.9

### C#CC(C)(C)CNC(C)=O

C#CC(C)(C)C[N-]C(C)=O: N; 356.7
[C-]#CC(C)(C)CNC(C)=O: C; 367.6
C#CC(C)(C)CNC([CH2-])=O: C; 374.6

### C#CC(C)(C)CO

C#CC(C)(C)C[O-]: O; 369.3
[C-]#CC(C)(C)CO: C; 370.9

### C#CC(C)(C)COC

[C-]#CC(C)(C)COC: C; 377.4

### C#CC(C)(C)COC(C)=O

C#CC(C)(C)COC([CH2-])=O: C; 367.0
[C-]#CC(C)(C)COC(C)=O: C; 374.1

### C#CC(C)(C)CS

C#CC(C)(C)C[S-]: S; 349.1
[C-]#CC(C)(C)CS: C; 371.9

### C#CC(C)(C)Cc1ccccc1

[C-]#CC(C)(C)Cc1ccccc1: C; 375.4

### C#CCC(C)(C)Br

[C-]#CCC(C)(C)Br: C; 371.6

### C#CCC(C)(C)C#N

[C-]#CCC(C)(C)C#N: C; 368.8

### C#CCC(C)(C)C(C)=O

C#CCC(C)(C)C([CH2-])=O: C; 361.9
[C-]#CCC(C)(C)C(C)=O: C; 372.3

### C#CCC(C)(C)C(F)(F)F

[C-]#CCC(C)(C)C(F)(F)F: C; 372.4